Tautomers, calculated (gas phase, 298.15 K, ±0.3 to 0.7 kcal/mol)

tautomer A	tautomer B	ΔH (A to B) (kcal/mol)	ΔG (A to B) (kcal/mol)	B at equilibrium (%)
CC(=O)Oc1cc(=O)o[nH]1	CC(=O)Oc1cc(O)on1	1.9	1.7	6
C=C(O)Oc1cc(O)on1	CC(=O)Oc1cc(O)on1	-22.3	-23.2	>99
CC(=O)OC1=NOC(=O)C1	CC(=O)Oc1cc(O)on1	6.0	6.2	<1
[O-][N+](O)=C(Cl)CCl	O=[N+]([O-])C(Cl)CCl	-12.8	-12.6	>99
C=C(O)Oc1cc2ccc(C3CC3)cc2o1	CC(=O)Oc1cc2ccc(C3CC3)cc2o1	-26.2	-26.4	>99
CC(C)(C)CC(O)C=CO	CC(C)(C)CC(O)CC=O	-9.0	-9.5	>99